# Calculated conformers (isolated molecules, atoms numbered as in the SMILES, hydrogens last, ±0.4 kJ/mol)

## CN(C)c1ccc(CN)o1

conformer  shape                                                   ΔE (kJ/mol)
1          C1-N2-C4-C5 139°; C6-C7-C8-N9 -109°; C7-C8-N9-H21 -61°  0.00
2          C1-N2-C4-C5 -8°; C6-C7-C8-N9 110°; C7-C8-N9-H21 180°    5.15
3          C1-N2-C4-C5 5°; C6-C7-C8-N9 -13°; C7-C8-N9-H21 174°     5.38
4          C1-N2-C4-C5 136°; C6-C7-C8-N9 115°; C7-C8-N9-H21 55°    5.44
5          C1-N2-C4-C5 137°; C6-C7-C8-N9 -112°; C7-C8-N9-H21 -57°  5.73

## COC(=O)c1ccc(-c2ccccc2)o1

conformer  shape                                              ΔE (kJ/mol)
1          C1-O2-C3-O4 0°; O2-C3-C5-C6 180°; C7-C8-C9-C10 0°  0.00
2          C1-O2-C3-O4 0°; O2-C3-C5-C6 0°; C7-C8-C9-C10 180°  0.07

## COC(=O)c1ccc(C(=O)O)o1

conformer  shape                                                                       ΔE (kJ/mol)
1          C1-O2-C3-O4 0°; O2-C3-C5-C6 -179°; C7-C8-C9-O10 0°; C8-C9-O11-H18 180°      0.00
2          C1-O2-C3-O4 0°; O2-C3-C5-C6 -180°; C7-C8-C9-O10 -179°; C8-C9-O11-H18 -180°  0.62
3          C1-O2-C3-O4 0°; O2-C3-C5-C6 1°; C7-C8-C9-O10 0°; C8-C9-O11-H18 180°         1.28
4          C1-O2-C3-O4 0°; O2-C3-C5-C6 -1°; C7-C8-C9-O10 180°; C8-C9-O11-H18 180°      2.84
5          C1-O2-C3-O4 0°; O2-C3-C5-C6 0°; C7-C8-C9-O10 0°; C8-C9-O11-H18 0°           6.02